Computed isomers (gas phase, 298.15 K)

**C9H16O3S (±1 kJ/mol)**

isomer	ΔH relative to the lowest isomer listed (kJ/mol)
CS(=O)(=O)[C@H]1CC[C@@H]2CCC[C@H]2O1	8
CS(=O)(=O)[C@H]1CC[C@@H]2CCC[C@@H]2O1	0
CS(=O)(=O)[C@H]1CC[C@H]2CCC[C@H]2O1	0
CS(=O)(=O)[C@H]1CC[C@H]2CCC[C@@H]2O1	7

**C11H16O2S (±1 kJ/mol)**

isomer	ΔH relative to the lowest isomer listed (kJ/mol)
CSC[C@H](O)[C@H](O)c1ccc(C)cc1	0
CSC[C@H](O)[C@@H](O)c1ccc(C)cc1	2

**C14H16O (±3 kJ/mol)**

isomer	ΔH relative to the lowest isomer listed (kJ/mol)
CC(C)c1cccc2ccc(CO)cc12	32
COc1ccc2cccc(C(C)C)c2c1	54
CC(C)(C)c1ccc2cccc(O)c2c1	0
CC(=O)Cc1cccc(/C=C/C2CC2)c1	177
COc1cccc2ccc(C(C)C)cc12	48
CC(C)(C)c1cccc2ccc(O)cc12	24
CC(C)c1ccc(Cc2ccccc2)o1	83
CC(C)c1ccc2cccc(CO)c2c1	24

**C14H18N2O3S (±1.3 kJ/mol)**

isomer	ΔH relative to the lowest isomer listed (kJ/mol)
C[C@H]1[C@@H](CC(=O)c2cncs2)[C@H]1OC(=O)[C@H]1CCCN1	5
C[C@H]1[C@H](CC(=O)c2cncs2)[C@@H]1OC(=O)[C@@H]1CCCN1	0
C[C@H]1[C@H](CC(=O)c2cncs2)[C@H]1OC(=O)[C@@H]1CCCN1	0
C[C@H]1[C@H](CC(=O)c2cncs2)[C@H]1OC(=O)[C@H]1CCCN1	3

**C8H13NO3 (±0.9 kJ/mol)**

isomer	ΔH relative to the lowest isomer listed (kJ/mol)
CC(C)[C@H]1C[C@H](C(N)=O)C(=O)O1	1
CC(C)[C@H]1C[C@@H](C(N)=O)C(=O)O1	0

**C6H9ClO (±0.8 kJ/mol)**

isomer	ΔH relative to the lowest isomer listed (kJ/mol)
CO/C=C\C=C/CCl	11
CO/C=C/C=C\CCl	5
CO/C=C/C=C/CCl	0
CO/C=C\C=C\CCl	6